Bond dissociation enthalpies, computed (gas phase, 298.15 K, ±1.9 kJ/mol)

**C#CC(CO)CO**

bond	radicals formed	bond dissociation enthalpy (kJ/mol)
C-C	[C]#C + OC[CH]CO	525
C-C	C#C[CH]CO + [CH2]O	323
C-O	C#CC([CH2])CO + [OH]	399
C-H	[C]#CC(CO)CO + [H]	556
C-H	C#C[C](CO)CO + [H]	371
C-H	C#CC([CH]O)CO + [H]	397
O-H	C#CC(C[O])CO + [H]	443

**CSC1CCN(O)C1**

bond	radicals formed	bond dissociation enthalpy (kJ/mol)
C-S	[CH3] + ON1CCC([S])C1	309
C-S	C[S] + ON1C[CH]CC1	298
N-O	CSC1CC[N]C1 + [OH]	252
C-H	[CH2]SC1CCN(O)C1 + [H]	392
C-H	CS[C]1CCN(O)C1 + [H]	384
C-H	CSC1[CH]CN(O)C1 + [H]	411
C-H	CSC1C[CH]N(O)C1 + [H]	394
O-H	CSC1CCN([O])C1 + [H]	310
C-H	CSC1[CH]N(O)CC1 + [H]	386

**NCC([SiH3])CCO**

bond	radicals formed	bond dissociation enthalpy (kJ/mol)
C-N	[NH2] + [CH2]C([SiH3])CCO	356
C-C	[CH2]N + OCC[CH][SiH3]	329
C-Si	NC[CH]CCO + [SiH3]	338
C-C	NC[CH][SiH3] + [CH2]CO	359
C-C	[CH2]C([SiH3])CN + [CH2]O	359
C-O	[CH2]CC([SiH3])CN + [OH]	401
N-H	[NH]CC([SiH3])CCO + [H]	415
C-H	N[CH]C([SiH3])CCO + [H]	382
C-H	NC[C]([SiH3])CCO + [H]	390
Si-H	NCC([SiH2])CCO + [H]	386
C-H	NCC([SiH3])[CH]CO + [H]	405
C-H	NCC([SiH3])C[CH]O + [H]	383
O-H	NCC([SiH3])CC[O] + [H]	447

**CCCCCC=O**

bond	radicals formed	bond dissociation enthalpy (kJ/mol)
C-C	[CH3] + [CH2]CCCC=O	375
C-C	[CH2]C + [CH2]CCC=O	370
C-C	[CH2]CC + [CH2]CC=O	372
C-C	[CH2]CCC + [CH2]C=O	345
C-C	[CH2]CCCC + [CH]=O	350
C-H	[CH2]CCCCC=O + [H]	425
C-H	C[CH]CCCC=O + [H]	413
C-H	CC[CH]CCC=O + [H]	415
C-H	CCC[CH]CC=O + [H]	415
C-H	CCCC[CH]C=O + [H]	379
C-H	CCCCC[C]=O + [H]	373

**N#CC=C(O)CCO**

bond	radicals formed	bond dissociation enthalpy (kJ/mol)
C-C	[C]#N + [CH]=C(O)CCO	580
C-O	N#CC=[C]CCO + [OH]	478
C-C	N#CC=[C]O + [CH2]CO	455
C-C	[CH2]C(O)=CC#N + [CH2]O	316
C-O	[CH2]CC(O)=CC#N + [OH]	401
C-H	N#C[C]=C(O)CCO + [H]	464
O-H	N#CC=C([O])CCO + [H]	359
C-H	N#CC=C(O)[CH]CO + [H]	367
C-H	N#CC=C(O)C[CH]O + [H]	404
O-H	N#CC=C(O)CC[O] + [H]	446

**COC(=O)C(Cl)CO**

bond	radicals formed	bond dissociation enthalpy (kJ/mol)
C-O	[CH3] + [O]C(=O)C(Cl)CO	377
C-O	C[O] + O=[C]C(Cl)CO	422
C-C	CO[C]=O + OC[CH]Cl	376
C-Cl	COC(=O)[CH]CO + [Cl]	321
C-C	COC(=O)[CH]Cl + [CH2]O	340
C-O	[CH2]C(Cl)C(=O)OC + [OH]	400
C-H	[CH2]OC(=O)C(Cl)CO + [H]	424
C-H	COC(=O)[C](Cl)CO + [H]	383
C-H	COC(=O)C(Cl)[CH]O + [H]	392
O-H	COC(=O)C(Cl)C[O] + [H]	451

**C=CC(F)C=O**

bond	radicals formed	bond dissociation enthalpy (kJ/mol)
C-C	[CH]=C + O=C[CH]F	382
C-F	C=C[CH]C=O + [F]	381
C-C	C=C[CH]F + [CH]=O	278
C-H	[CH]=CC(F)C=O + [H]	470
C-H	C=[C]C(F)C=O + [H]	462
C-H	C=C[C](F)C=O + [H]	323
C-H	C=CC(F)[C]=O + [H]	376

**OCCSCC1CCC1**

bond	radicals formed	bond dissociation enthalpy (kJ/mol)
C-O	[OH] + [CH2]CSCC1CCC1	397
C-C	[CH2]O + [CH2]SCC1CCC1	336
C-S	[CH2]CO + [S]CC1CCC1	315
C-S	OCC[S] + [CH2]C1CCC1	307
C-C	[CH2]SCCO + [CH]1CCC1	349
O-H	[O]CCSCC1CCC1 + [H]	444
C-H	O[CH]CSCC1CCC1 + [H]	391
C-H	OC[CH]SCC1CCC1 + [H]	392
C-H	OCCS[CH]C1CCC1 + [H]	386
C-H	OCCSC[C]1CCC1 + [H]	405
C-H	OCCSCC1[CH]CC1 + [H]	421
C-H	OCCSCC1C[CH]C1 + [H]	418